Isomers, calculated (gas phase, 298.15 K, ±0.9 kJ/mol)

**C4H7F2NO3S**

isomer	ΔH relative to the lowest isomer listed (kJ/mol)
C[S@@](=O)N[C@H](C(=O)O)C(F)F	1.5
C[S@@](=O)N[C@@H](C(=O)O)C(F)F	0.0

**C12H12O**

isomer	ΔH relative to the lowest isomer listed (kJ/mol)
C#CC/C=C(\O)Cc1ccccc1	0.0
C#CC/C=C(/O)Cc1ccccc1	11.3